**Bonds broken and formed, computed (gas phase, 298.15 K, bond dissociation enthalpies in kcal/mol, machine-learned potential, ±0.5 kcal/mol)**

CC(C)N1CC(O)CC1=O + C → CC(C)(C)N1CC(O)CC1=O + [H][H]
Broken: C-H in CC(C)N1CC(O)CC1=O 95.1, C-H in C 104.7
Formed: C-C in CC(C)(C)N1CC(O)CC1=O 83.7, H-H in [H][H] 104.1
ΔH = 199.8 - 187.8 = 12.0 kcal/mol